Electron affinities of radicals, calculated (gas phase, 298.15 K, from a machine-learned potential, ±0.5 kcal/mol):

radical	anion	electron affinity (kcal/mol)
[CH2]S(=O)CCC(F)F	[CH2-]S(=O)CCC(F)F	48.4
CS(=O)[CH]CC(F)F	CS(=O)[CH-]CC(F)F	45.7